## Proton affinities (calculated, isolated molecules, 298.15 K, from a machine-learned potential, ±0.02 eV)

### CC(=O)OC1CCCC(C(F)(F)F)O1

| ion formed | atom | proton affinity (eV) |
| --- | --- | --- |
| CC(=[OH+])OC1CCCC(C(F)(F)F)O1 | O | 8.748 |
| CC(=O)OC1CCCC(C(F)(F)F)[OH+]1 | O | 8.540 |

### C[Si](C)(C)C1CS1

| ion formed | atom | proton affinity (eV) |
| --- | --- | --- |
| C[Si](C)(C)C1C[SH+]1 | S | 8.812 |

### O=C(O)CC(=S)CCc1ccccc1

| ion formed | atom | proton affinity (eV) |
| --- | --- | --- |
| O=C(O)CC(=[SH+])CCc1ccccc1 | S | 9.069 |
| OC(=[OH+])CC(=S)CCc1ccccc1 | O | 9.010 |

### COc1cc(C(C)(C)C)n[nH]1

| ion formed | atom | proton affinity (eV) |
| --- | --- | --- |
| COc1cc(C(C)(C)C)[nH+][nH]1 | N | 9.857 |
| C[OH+]c1cc(C(C)(C)C)n[nH]1 | O | 7.635 |

### COC(=O)C(C)(C)CC(N)=O

| ion formed | atom | proton affinity (eV) |
| --- | --- | --- |
| COC(=O)C(C)(C)CC(N)=[OH+] | O | 9.736 |

### NC1CCNCS1

| ion formed | atom | proton affinity (eV) |
| --- | --- | --- |
| NC1CC[NH2+]CS1 | N | 9.669 |
| [NH3+]C1CCNCS1 | N | 9.549 |
| NC1CCNC[SH+]1 | S | 9.024 |

### CSC1C=CCCC1C(C)=O

| ion formed | atom | proton affinity (eV) |
| --- | --- | --- |
| CSC1C=CCCC1C(C)=[OH+] | O | 9.142 |
| C[SH+]C1C=CCCC1C(C)=O | S | 9.101 |

### CC(C)c1ccon1

| ion formed | atom | proton affinity (eV) |
| --- | --- | --- |
| CC(C)c1cco[nH+]1 | N | 9.131 |

### O=CC1CCN(C(=O)O)C(=O)C1

| ion formed | atom | proton affinity (eV) |
| --- | --- | --- |
| O=CC1CCN(C(=O)O)C(=[OH+])C1 | O | 9.131 |
| O=CC1CCN(C(O)=[OH+])C(=O)C1 | O | 8.991 |
| O=C(O)N1CCC(C=[OH+])CC1=O | O | 8.100 |

### COCC(F)[Si](C)(C)C

| ion formed | atom | proton affinity (eV) |
| --- | --- | --- |
| C[OH+]CC(F)[Si](C)(C)C | O | 8.614 |

### NC(=O)c1cccc2cc(-c3ccccc3)[nH]c12

| ion formed | atom | proton affinity (eV) |
| --- | --- | --- |
| NC(=[OH+])c1cccc2cc(-c3ccccc3)[nH]c12 | O | 9.208 |